# Conformers of N#C[C@](O)(CBr)c1ccncc1 (computed, gas phase, atoms numbered as in the SMILES, hydrogens last, machine-learned potential, ±0.4 kJ/mol)

| conformer | shape | relative energy (kJ/mol) |
| --- | --- | --- |
| 1 | C2-C3-O4-H13 -68°; C2-C3-C5-Br6 65°; C2-C3-C7-C8 -146° | 0.0 |
| 2 | C2-C3-O4-H13 67°; C2-C3-C5-Br6 -61°; C2-C3-C7-C8 16° | 6.8 |
| 3 | C2-C3-O4-H13 -161°; C2-C3-C5-Br6 175°; C2-C3-C7-C8 -125° | 7.8 |
| 4 | C2-C3-O4-H13 57°; C2-C3-C5-Br6 58°; C2-C3-C7-C8 30° | 9.5 |
| 5 | C2-C3-O4-H13 169°; C2-C3-C5-Br6 62°; C2-C3-C7-C8 113° | 26.7 |